Conformers, calculated (isolated molecules, atoms numbered as in the SMILES, hydrogens last, machine-learned potential, ±0.004 eV)

O=C(O)CCC(=O)C(=O)CCF

conformer: shape | relative energy (eV)
1: O1-C2-O3-H13 0°; O1-C2-C4-C5 -10°; C2-C4-C5-C6 -67°; C4-C5-C6-O7 -10°; C5-C6-C8-O9 4° | 0.000
2: O1-C2-O3-H13 1°; O1-C2-C4-C5 -1°; C2-C4-C5-C6 -64°; C4-C5-C6-O7 -26°; C5-C6-C8-O9 13° | 0.001
3: O1-C2-O3-H13 0°; O1-C2-C4-C5 0°; C2-C4-C5-C6 63°; C4-C5-C6-O7 21°; C5-C6-C8-O9 -26° | 0.010
4: O1-C2-O3-H13 1°; O1-C2-C4-C5 7°; C2-C4-C5-C6 -61°; C4-C5-C6-O7 -43°; C5-C6-C8-O9 16° | 0.018
5: O1-C2-O3-H13 1°; O1-C2-C4-C5 26°; C2-C4-C5-C6 -45°; C4-C5-C6-O7 144°; C5-C6-C8-O9 -24° | 0.020

N[C@H](N(NB(O)O)c1cnns1)N(C(F)F)[C@H]1CCNC1

1: H22-N1-C2-N3 -74°; N1-C2-N3-N4 -56°; C2-N3-N4-B5 -101°; N3-N4-B5-O6 166°; N4-B5-O6-H26 174° | 0.000
2: H22-N1-C2-N3 61°; N1-C2-N3-N4 56°; C2-N3-N4-B5 77°; N3-N4-B5-O6 169°; N4-B5-O6-H26 173° | 0.027
3: H22-N1-C2-N3 57°; N1-C2-N3-N4 75°; C2-N3-N4-B5 124°; N3-N4-B5-O6 -5°; N4-B5-O6-H26 2° | 0.049
4: H22-N1-C2-N3 179°; N1-C2-N3-N4 -148°; C2-N3-N4-B5 130°; N3-N4-B5-O6 -5°; N4-B5-O6-H26 178° | 0.152

N[C@H](N(NB(O)O)c1cnns1)N(C(F)F)[C@@H]1CCNC1

1: H22-N1-C2-N3 173°; N1-C2-N3-N4 176°; C2-N3-N4-B5 -111°; N3-N4-B5-O6 -178°; N4-B5-O6-H26 179° | 0.000
2: H22-N1-C2-N3 84°; N1-C2-N3-N4 -55°; C2-N3-N4-B5 94°; N3-N4-B5-O6 -21°; N4-B5-O6-H26 -13°; hydrogen bond O6-H···N1 2.09 Å | 0.078
3: H22-N1-C2-N3 -158°; N1-C2-N3-N4 -54°; C2-N3-N4-B5 89°; N3-N4-B5-O6 163°; N4-B5-O6-H26 175°; hydrogen bond O7-H···N1 2.06 Å | 0.129
4: H22-N1-C2-N3 69°; N1-C2-N3-N4 169°; C2-N3-N4-B5 -96°; N3-N4-B5-O6 2°; N4-B5-O6-H26 -176° | 0.150
5: H22-N1-C2-N3 -153°; N1-C2-N3-N4 -58°; C2-N3-N4-B5 -100°; N3-N4-B5-O6 172°; N4-B5-O6-H26 177° | 0.278

CN(B(O)O)[C@H]1CC[C@@H](C(=O)O)c2nsnc21

1: C1-N2-B3-O4 -7°; N2-B3-O4-H21 -179°; N2-B3-O5-H22 0°; C1-N2-C6-C7 120°; C8-C9-C10-O11 86°; hydrogen bond O5-H···O11 2.00 Å | 0.000
2: C1-N2-B3-O4 -178°; N2-B3-O4-H21 178°; N2-B3-O5-H22 179°; C1-N2-C6-C7 -63°; C8-C9-C10-O11 -79° | 0.135
3: C1-N2-B3-O4 -1°; N2-B3-O4-H21 0°; N2-B3-O5-H22 179°; C1-N2-C6-C7 -77°; C8-C9-C10-O11 -111° | 0.174
4: C1-N2-B3-O4 176°; N2-B3-O4-H21 -177°; N2-B3-O5-H22 -178°; C1-N2-C6-C7 116°; C8-C9-C10-O11 -19° | 0.188
5: C1-N2-B3-O4 2°; N2-B3-O4-H21 179°; N2-B3-O5-H22 178°; C1-N2-C6-C7 -61°; C8-C9-C10-O11 39° | 0.207

CN(C)[C@H]1CC[C@@]2([C@H](N)O)OCC[C@H]2C1

1: C1-N2-C4-C5 74°; C6-C7-C8-N9 59°; C7-C8-N9-H28 161°; C7-C8-O10-H30 88°; N2 on C4 equatorial; C8 on C7 equatorial; O11 on C7 axial; C13 on C14 equatorial | 0.000
2: C1-N2-C4-C5 -68°; C6-C7-C8-N9 55°; C7-C8-N9-H28 66°; C7-C8-O10-H30 167°; N2 on C4 equatorial; C8 on C7 equatorial; O11 on C7 axial; C13 on C14 equatorial | 0.009
3: C1-N2-C4-C5 73°; C6-C7-C8-N9 -79°; C7-C8-N9-H28 -75°; C7-C8-O10-H30 -53°; N2 on C4 equatorial; C8 on C7 equatorial; O11 on C7 axial; C13 on C14 equatorial | 0.011
4: C1-N2-C4-C5 74°; C6-C7-C8-N9 -177°; C7-C8-N9-H28 -180°; C7-C8-O10-H30 48°; hydrogen bond O10-H···O11 2.28 Å | 0.029
5: C1-N2-C4-C5 -178°; C6-C7-C8-N9 -64°; C7-C8-N9-H28 175°; C7-C8-O10-H30 -50°; hydrogen bond O10-H···O11 2.18 Å | 0.030

CC(=O)COc1cccc(C)c1

1: C1-C2-C4-O5 25°; C2-C4-O5-C6 73°; C4-O5-C6-C7 -179° | 0.000
2: C1-C2-C4-O5 -25°; C2-C4-O5-C6 -73°; C4-O5-C6-C7 -179° | 0.002
3: C1-C2-C4-O5 24°; C2-C4-O5-C6 73°; C4-O5-C6-C7 -1° | 0.002
4: C1-C2-C4-O5 0°; C2-C4-O5-C6 -180°; C4-O5-C6-C7 0° | 0.027
5: C1-C2-C4-O5 0°; C2-C4-O5-C6 179°; C4-O5-C6-C7 -179° | 0.029